Conformers (computed, gas phase, atoms numbered as in the SMILES, hydrogens last, machine-learned potential, ±0.1 kcal/mol)

**NC(=O)[C@@H]1C[C@@H](O)N[C@H](Cl)N1C(=O)O**

| conformer | shape | relative energy (kcal/mol) |
| --- | --- | --- |
| 1 | H15-N1-C2-O3 3°; N1-C2-C4-C5 -174°; C5-C6-O7-H21 59°; C9-N11-C12-O13 -167°; N11-C12-O14-H24 -179°; hydrogen bond N1-H···O13 2.07 Å | 0.00 |
| 2 | H15-N1-C2-O3 -177°; N1-C2-C4-C5 -173°; C5-C6-O7-H21 -91°; C9-N11-C12-O13 -167°; N11-C12-O14-H24 -180°; hydrogen bond N1-H···O13 2.06 Å | 1.17 |
| 3 | H15-N1-C2-O3 7°; N1-C2-C4-C5 125°; C5-C6-O7-H21 55°; C9-N11-C12-O13 1°; N11-C12-O14-H24 180° | 1.91 |
| 4 | H15-N1-C2-O3 6°; N1-C2-C4-C5 127°; C5-C6-O7-H21 54°; C9-N11-C12-O13 -179°; N11-C12-O14-H24 -180° | 2.34 |
| 5 | H15-N1-C2-O3 8°; N1-C2-C4-C5 -176°; C5-C6-O7-H21 61°; C9-N11-C12-O13 9°; N11-C12-O14-H24 -176° | 2.35 |

**NC(=O)[C@@H]1C[C@H](O)N[C@@H](Cl)N1C(=O)O**

| conformer | shape | relative energy (kcal/mol) |
| --- | --- | --- |
| 1 | H15-N1-C2-O3 1°; N1-C2-C4-C5 -174°; C5-C6-O7-H21 -50°; C9-N11-C12-O13 -177°; N11-C12-O14-H24 -179°; hydrogen bond N1-H···O13 2.03 Å; hydrogen bond O7-H···O3 1.87 Å | 0.00 |
| 2 | H15-N1-C2-O3 0°; N1-C2-C4-C5 180°; C5-C6-O7-H21 -50°; C9-N11-C12-O13 0°; N11-C12-O14-H24 -177°; hydrogen bond O7-H···O3 1.89 Å | 2.98 |
| 3 | H15-N1-C2-O3 -167°; N1-C2-C4-C5 84°; C5-C6-O7-H21 -56°; C9-N11-C12-O13 151°; N11-C12-O14-H24 179° | 7.38 |

**NC(=O)[C@@H]1C[C@@H](OC(F)(F)F)CCN1**

| conformer | shape | relative energy (kcal/mol) |
| --- | --- | --- |
| 1 | H15-N1-C2-O3 7°; N1-C2-C4-C5 101°; C5-C6-O7-C8 -134°; C6-O7-C8-F9 -177°; C2 on C4 equatorial; O7 on C6 axial | 0.00 |
| 2 | H15-N1-C2-O3 172°; N1-C2-C4-C5 101°; C5-C6-O7-C8 -107°; C6-O7-C8-F9 57°; C2 on C4 equatorial; O7 on C6 axial | 0.02 |
| 3 | H15-N1-C2-O3 -172°; N1-C2-C4-C5 -25°; C5-C6-O7-C8 -119°; C6-O7-C8-F9 60°; C2 on C4 equatorial; O7 on C6 axial | 2.15 |
| 4 | H15-N1-C2-O3 -2°; N1-C2-C4-C5 144°; C5-C6-O7-C8 -74°; C6-O7-C8-F9 -167° | 3.84 |

**NC(=O)[C@@H]1C[C@H](OC(F)(F)F)CCN1**

| conformer | shape | relative energy (kcal/mol) |
| --- | --- | --- |
| 1 | H15-N1-C2-O3 7°; N1-C2-C4-C5 100°; C5-C6-O7-C8 102°; C6-O7-C8-F9 63°; C2 on C4 equatorial; O7 on C6 equatorial | 0.00 |
| 2 | H15-N1-C2-O3 -5°; N1-C2-C4-C5 150°; C5-C6-O7-C8 136°; C6-O7-C8-F9 177°; C2 on C4 equatorial; O7 on C6 equatorial | 0.25 |
| 3 | H15-N1-C2-O3 -175°; N1-C2-C4-C5 151°; C5-C6-O7-C8 107°; C6-O7-C8-F9 63°; C2 on C4 equatorial; O7 on C6 equatorial | 0.31 |
| 4 | H15-N1-C2-O3 7°; N1-C2-C4-C5 100°; C5-C6-O7-C8 172°; C6-O7-C8-F9 76°; C2 on C4 equatorial; O7 on C6 equatorial | 0.62 |
| 5 | H15-N1-C2-O3 7°; N1-C2-C4-C5 100°; C5-C6-O7-C8 67°; C6-O7-C8-F9 -77°; C2 on C4 equatorial; O7 on C6 equatorial | 0.73 |

**NC(=O)[C@@H]1C[C@@H](OCC(=O)[C@@H]2CCOCSC2)[C@@H]2CC[C@@H](Cl)C[C@@H]21**

| conformer | shape | relative energy (kcal/mol) |
| --- | --- | --- |
| 1 | H25-N1-C2-O3 -2°; N1-C2-C4-C5 -159°; C5-C6-O7-C8 -128°; C6-O7-C8-C9 70°; O7-C8-C9-O10 0°; C6 on C18 axial; Cl22 on C21 axial; C4 on C24 equatorial | 0.00 |
| 2 | H25-N1-C2-O3 172°; N1-C2-C4-C5 -162°; C5-C6-O7-C8 -87°; C6-O7-C8-C9 -76°; O7-C8-C9-O10 3° | 0.84 |
| 3 | H25-N1-C2-O3 179°; N1-C2-C4-C5 -161°; C5-C6-O7-C8 65°; C6-O7-C8-C9 -158°; O7-C8-C9-O10 -172°; C6 on C18 axial; Cl22 on C21 axial; C4 on C24 equatorial | 1.16 |
| 4 | H25-N1-C2-O3 175°; N1-C2-C4-C5 -161°; C5-C6-O7-C8 55°; C6-O7-C8-C9 175°; O7-C8-C9-O10 109°; C6 on C18 axial; Cl22 on C21 axial; C4 on C24 equatorial | 1.89 |

**NC(=O)[C@@H]1C[C@@H](OCC(=O)[C@H]2CCOCSC2)[C@@H]2CC[C@H](Cl)C[C@@H]21**

| conformer | shape | relative energy (kcal/mol) |
| --- | --- | --- |
| 1 | H25-N1-C2-O3 -171°; N1-C2-C4-C5 -162°; C5-C6-O7-C8 -72°; C6-O7-C8-C9 -77°; O7-C8-C9-O10 159°; C6 on C18 axial; Cl22 on C21 equatorial; C4 on C24 equatorial | 0.00 |
| 2 | H25-N1-C2-O3 171°; N1-C2-C4-C5 -29°; C5-C6-O7-C8 -85°; C6-O7-C8-C9 88°; O7-C8-C9-O10 12°; C6 on C18 axial; Cl22 on C21 equatorial; C4 on C24 equatorial | 2.70 |
| 3 | H25-N1-C2-O3 -170°; N1-C2-C4-C5 -161°; C5-C6-O7-C8 -75°; C6-O7-C8-C9 178°; O7-C8-C9-O10 158°; C6 on C18 axial; Cl22 on C21 equatorial; C4 on C24 equatorial | 2.84 |
| 4 | H25-N1-C2-O3 174°; N1-C2-C4-C5 -24°; C5-C6-O7-C8 -77°; C6-O7-C8-C9 175°; O7-C8-C9-O10 152°; C6 on C18 axial; Cl22 on C21 equatorial; C4 on C24 equatorial | 3.43 |
| 5 | H25-N1-C2-O3 4°; N1-C2-C4-C5 -22°; C5-C6-O7-C8 -82°; C6-O7-C8-C9 -70°; O7-C8-C9-O10 -14°; C6 on C18 axial; Cl22 on C21 equatorial; C4 on C24 equatorial | 4.62 |